Conformers, computed (gas phase, atoms numbered as in the SMILES, hydrogens last, machine-learned potential, ±0.1 kcal/mol)

CO[C@H]([C@H]1CCCCS1)[C@](C=O)(OC#N)c1nnn(C(F)(F)F)n1

conformer: shape | relative energy (kcal/mol)
- 1: C1-O2-C3-C4 -88°; O2-C3-C4-C5 -19°; O2-C3-C10-C11 65°; C3-C10-C11-O12 85°; C3-C10-O13-C14 -44°; C3 on C4 equatorial | 0.00
- 2: C1-O2-C3-C4 -82°; O2-C3-C4-C5 -25°; O2-C3-C10-C11 -50°; C3-C10-C11-O12 -92°; C3-C10-O13-C14 178°; C3 on C4 equatorial | 0.21
- 3: C1-O2-C3-C4 -91°; O2-C3-C4-C5 -11°; O2-C3-C10-C11 54°; C3-C10-C11-O12 68°; C3-C10-O13-C14 -173°; C3 on C4 equatorial | 2.08
- 4: C1-O2-C3-C4 -64°; O2-C3-C4-C5 -172°; O2-C3-C10-C11 -45°; C3-C10-C11-O12 -100°; C3-C10-O13-C14 48° | 4.06
- 5: C1-O2-C3-C4 -64°; O2-C3-C4-C5 -172°; O2-C3-C10-C11 -46°; C3-C10-C11-O12 -92°; C3-C10-O13-C14 176° | 4.18

CO[C@H]([C@@H]1CCCCS1)[C@@](C=O)(OC#N)c1nnn(C(F)(F)F)n1

- 1: C1-O2-C3-C4 -115°; O2-C3-C4-C5 -169°; O2-C3-C10-C11 70°; C3-C10-C11-O12 115°; C3-C10-O13-C14 171°; C3 on C4 axial | 0.00
- 2: C1-O2-C3-C4 -112°; O2-C3-C4-C5 180°; O2-C3-C10-C11 -40°; C3-C10-C11-O12 -75°; C3-C10-O13-C14 83°; C3 on C4 axial | 0.71
- 3: C1-O2-C3-C4 -142°; O2-C3-C4-C5 86°; O2-C3-C10-C11 -171°; C3-C10-C11-O12 3°; C3-C10-O13-C14 -62°; C3 on C4 axial | 1.60
- 4: C1-O2-C3-C4 -147°; O2-C3-C4-C5 66°; O2-C3-C10-C11 16°; C3-C10-C11-O12 -105°; C3-C10-O13-C14 -156° | 5.03
- 5: C1-O2-C3-C4 -159°; O2-C3-C4-C5 60°; O2-C3-C10-C11 166°; C3-C10-C11-O12 101°; C3-C10-O13-C14 -50° | 5.90

CO[C@H]([C@H]1CCCc2oc(N(C)C)cc21)n1cnnn1

- 1: C1-O2-C3-C4 -168°; O2-C3-C4-C5 173°; O9-C10-N11-C12 -43°; O2-C3-N16-C17 55° | 0.00
- 2: C1-O2-C3-C4 -170°; O2-C3-C4-C5 57°; O9-C10-N11-C12 -46°; O2-C3-N16-C17 66° | 0.81
- 3: C1-O2-C3-C4 -170°; O2-C3-C4-C5 57°; O9-C10-N11-C12 178°; O2-C3-N16-C17 68° | 0.87
- 4: C1-O2-C3-C4 -175°; O2-C3-C4-C5 62°; O9-C10-N11-C12 -47°; O2-C3-N16-C17 -126° | 1.10

CO[C@H](/C=C/c1ccc(C(C)C)c(P(C)C)c1)[P@](C)[C@@H]1CS1

- 1: C1-O2-C3-C4 -79°; O2-C3-C4-C5 -16°; C4-C5-C6-C7 173°; C8-C9-C10-C11 -63°; C9-C13-P14-C15 -180° | 0.00
- 2: C1-O2-C3-C4 -69°; O2-C3-C4-C5 128°; C4-C5-C6-C7 -14°; C8-C9-C10-C11 -64°; C9-C13-P14-C15 -179° | 0.71
- 3: C1-O2-C3-C4 -80°; O2-C3-C4-C5 -16°; C4-C5-C6-C7 -161°; C8-C9-C10-C11 -28°; C9-C13-P14-C15 126° | 0.75
- 4: C1-O2-C3-C4 -68°; O2-C3-C4-C5 135°; C4-C5-C6-C7 -170°; C8-C9-C10-C11 -62°; C9-C13-P14-C15 128° | 1.74
- 5: C1-O2-C3-C4 -74°; O2-C3-C4-C5 129°; C4-C5-C6-C7 172°; C8-C9-C10-C11 66°; C9-C13-P14-C15 -124° | 3.45

CO[C@H](/C=C/c1ccc(C(C)C)c(P(C)C)c1)[P@@](C)[C@H]1CS1

- 1: C1-O2-C3-C4 -78°; O2-C3-C4-C5 -20°; C4-C5-C6-C7 -18°; C8-C9-C10-C11 -64°; C9-C13-P14-C15 180° | 0.00
- 2: C1-O2-C3-C4 -69°; O2-C3-C4-C5 136°; C4-C5-C6-C7 4°; C8-C9-C10-C11 62°; C9-C13-P14-C15 -180° | 0.83
- 3: C1-O2-C3-C4 -76°; O2-C3-C4-C5 -23°; C4-C5-C6-C7 -9°; C8-C9-C10-C11 -63°; C9-C13-P14-C15 -179° | 1.73
- 4: C1-O2-C3-C4 -80°; O2-C3-C4-C5 -17°; C4-C5-C6-C7 172°; C8-C9-C10-C11 -63°; C9-C13-P14-C15 -180° | 1.93
- 5: C1-O2-C3-C4 -67°; O2-C3-C4-C5 133°; C4-C5-C6-C7 177°; C8-C9-C10-C11 -63°; C9-C13-P14-C15 -53° | 4.02

CO[C@H](/C=C/c1ccc(C(C)C)c(P(C)C)c1)[P@@](C)[C@@H]1CS1

- 1: C1-O2-C3-C4 -67°; O2-C3-C4-C5 133°; C4-C5-C6-C7 158°; C8-C9-C10-C11 61°; C9-C13-P14-C15 179° | 0.00
- 2: C1-O2-C3-C4 -82°; O2-C3-C4-C5 -10°; C4-C5-C6-C7 -151°; C8-C9-C10-C11 -93°; C9-C13-P14-C15 138° | 0.58
- 3: C1-O2-C3-C4 -152°; O2-C3-C4-C5 -12°; C4-C5-C6-C7 175°; C8-C9-C10-C11 -64°; C9-C13-P14-C15 -79° | 1.14
- 4: C1-O2-C3-C4 -80°; O2-C3-C4-C5 -18°; C4-C5-C6-C7 -161°; C8-C9-C10-C11 61°; C9-C13-P14-C15 -127° | 1.47
- 5: C1-O2-C3-C4 -78°; O2-C3-C4-C5 -22°; C4-C5-C6-C7 4°; C8-C9-C10-C11 -28°; C9-C13-P14-C15 -137° | 1.71